## Reaction thermochemistry (calculated, isolated molecules, 298.15 K, ±0.5 kcal/mol)

{"reaction": "hydrogen cyanide, C#N + methylcyclobutane, CC1CCC1 -> cyanocyclobutane, N#CC1CCC1 + methane, C", "heat_of_reaction_kcal_per_mol": -9.9, "delta_g_kcal_per_mol": -9.6, "log10_k": 7.1}
{"reaction": "N#CC1CC(Cl)C1 + hydrogen chloride, Cl -> cyanocyclobutane, N#CC1CCC1 + chlorine, ClCl", "heat_of_reaction_kcal_per_mol": 30.4, "delta_g_kcal_per_mol": 29.9, "log10_k": -21.9}
{"reaction": "CCC(C)C#N -> cyanocyclobutane, N#CC1CCC1 + hydrogen, [H][H]", "heat_of_reaction_kcal_per_mol": 35.8, "delta_g_kcal_per_mol": 28.6, "log10_k": -21.0}
{"reaction": "N#CC1CCC1Cl + hydrogen chloride, Cl -> cyanocyclobutane, N#CC1CCC1 + chlorine, ClCl", "heat_of_reaction_kcal_per_mol": 30.3, "delta_g_kcal_per_mol": 29.9, "log10_k": -21.9}